Computed conformers (gas phase, atoms numbered as in the SMILES, hydrogens last, from a machine-learned potential, ±0.1 kcal/mol):

**C1CC1[C@H]1C[N@]1[C@@H]1CO1**

| conformer | shape | relative energy (kcal/mol) |
| --- | --- | --- |
| 1 | C2-C3-C4-C5 -119°; C5-N6-C7-C8 53° | 0.00 |
| 2 | C2-C3-C4-C5 -176°; C5-N6-C7-C8 52° | 1.10 |
| 3 | C2-C3-C4-C5 -50°; C5-N6-C7-C8 -63° | 3.71 |
| 4 | C2-C3-C4-C5 115°; C5-N6-C7-C8 173° | 3.76 |
| 5 | C2-C3-C4-C5 118°; C5-N6-C7-C8 -55° | 5.08 |

**C1CC1[C@H]1C[N@@]1[C@H]1CO1**

| conformer | shape | relative energy (kcal/mol) |
| --- | --- | --- |
| 1 | C2-C3-C4-C5 -167°; C5-N6-C7-C8 -60° | 0.00 |
| 2 | C2-C3-C4-C5 -1°; C5-N6-C7-C8 -68° | 1.32 |
| 3 | C2-C3-C4-C5 128°; C5-N6-C7-C8 -179° | 3.88 |
| 4 | C2-C3-C4-C5 6°; C5-N6-C7-C8 -172° | 4.11 |
| 5 | C2-C3-C4-C5 -54°; C5-N6-C7-C8 -66° | 4.69 |

**C1CC1[C@H]1C[N@@]1[C@@H]1CO1**

| conformer | shape | relative energy (kcal/mol) |
| --- | --- | --- |
| 1 | C2-C3-C4-C5 138°; C5-N6-C7-C8 -129° | 0.00 |
| 2 | C2-C3-C4-C5 81°; C5-N6-C7-C8 -134° | 0.02 |

**O=C1C[C@H](CO)CCN1CO**

| conformer | shape | relative energy (kcal/mol) |
| --- | --- | --- |
| 1 | C3-C4-C5-O6 178°; C4-C5-O6-H17 -72°; C8-N9-C10-O11 91°; N9-C10-O11-H24 70°; hydrogen bond O11-H···O1 2.26 Å | 0.00 |
| 2 | C3-C4-C5-O6 59°; C4-C5-O6-H17 -180°; C8-N9-C10-O11 90°; N9-C10-O11-H24 69°; hydrogen bond O11-H···O1 2.25 Å | 0.29 |
| 3 | C3-C4-C5-O6 57°; C4-C5-O6-H17 68°; C8-N9-C10-O11 90°; N9-C10-O11-H24 70°; hydrogen bond O11-H···O1 2.25 Å | 0.51 |
| 4 | C3-C4-C5-O6 62°; C4-C5-O6-H17 -71°; C8-N9-C10-O11 91°; N9-C10-O11-H24 70°; hydrogen bond O11-H···O1 2.26 Å | 0.54 |
| 5 | C3-C4-C5-O6 -61°; C4-C5-O6-H17 180°; C8-N9-C10-O11 -88°; N9-C10-O11-H24 -70° | 2.49 |

**C#CCCC#C**

| conformer | shape | relative energy (kcal/mol) |
| --- | --- | --- |
| 1 | C2-C3-C4-C5 180° | 0.00 |
| 2 | C2-C3-C4-C5 65° | 0.80 |

**O=C(Nc1cnc2c(n1)SCC2)N[C@]12CCCN[C@H]1CCCO2**

| conformer | shape | relative energy (kcal/mol) |
| --- | --- | --- |
| 1 | O1-C2-N3-C4 -3°; C2-N3-C4-C5 -1°; O1-C2-N13-C14 160°; C2-N13-C14-C15 -56°; hydrogen bond N3-H···O23 2.00 Å | 0.00 |
| 2 | O1-C2-N3-C4 -173°; C2-N3-C4-C5 178°; O1-C2-N13-C14 9°; C2-N13-C14-C15 -58°; hydrogen bond N13-H···N9 1.90 Å | 0.94 |
| 3 | O1-C2-N3-C4 176°; C2-N3-C4-C5 -173°; O1-C2-N13-C14 2°; C2-N13-C14-C15 65°; hydrogen bond N13-H···N9 1.93 Å | 0.98 |
| 4 | O1-C2-N3-C4 176°; C2-N3-C4-C5 -175°; O1-C2-N13-C14 5°; C2-N13-C14-C15 60°; hydrogen bond N13-H···N9 1.92 Å | 3.75 |
| 5 | O1-C2-N3-C4 0°; C2-N3-C4-C5 -5°; O1-C2-N13-C14 13°; C2-N13-C14-C15 62° | 3.81 |